Dissociation curves, computed (gas phase, molecules kept rigid in the shapes that they have in contact, zero with the same shapes far apart, ±0.1 kcal/mol)

CN1CC1 and chlorobenzene, Clc1ccccc1, C···Cl

distance (Å): interaction energy (kcal/mol)
3.56: -1.7
3.76: -3.4
3.96: -3.8
4.16: -3.6
4.36: -3.1
4.66: -2.4
4.96: -1.8
5.46: -1.1
5.96: -0.7
6.96: -0.3
7.96: -0.2
9.96: -0.1

ethanol, CCO and ethylene oxide, C1CO1, H···O

1.53: -1.2
1.73: -4.9
1.93: -5.7
2.13: -5.3
2.33: -4.5
2.63: -3.4
2.93: -2.4
3.43: -1.4
3.93: -0.9
4.93: -0.4
5.93: -0.2
7.93: -0.1

ethylene oxide, C1CO1 and urea, NC(N)=O, O···H

1.52: -3.0
1.72: -7.9
1.92: -9.0
2.12: -8.5
2.32: -7.3
2.62: -5.6
2.92: -4.1
3.42: -2.5
3.92: -1.6
4.92: -0.7
5.92: -0.4
7.92: -0.1

[O-][N+]#CCF and benzonitrile, N#Cc1ccccc1, C···N

2.65: -4.0
2.85: -7.2
3.05: -7.8
3.25: -7.5
3.45: -6.7
3.75: -5.4
4.05: -4.2
4.55: -2.9
5.05: -2.0
6.05: -1.1
7.05: -0.6
9.05: -0.3